Conformers, calculated (isolated molecules, atoms numbered as in the SMILES, hydrogens last, ±0.4 kJ/mol):

C[C@@](CS)(CS(C)(=O)=O)[C@@H]1CCO[C@H]1S(N)(=O)=O:

conformer: shape, energy above the lowest (kJ/mol)
- 1: C1-C2-C3-S4 177°; C2-C3-S4-H24 73°; C1-C2-C5-S6 -46°; C2-C5-S6-C7 -167°; C1-C2-C10-C11 65°, 0.0
- 2: C1-C2-C3-S4 162°; C2-C3-S4-H24 92°; C1-C2-C5-S6 -46°; C2-C5-S6-C7 -163°; C1-C2-C10-C11 -55°, 9.5
- 3: C1-C2-C3-S4 57°; C2-C3-S4-H24 90°; C1-C2-C5-S6 27°; C2-C5-S6-C7 164°; C1-C2-C10-C11 60°, 12.8
- 4: C1-C2-C3-S4 -161°; C2-C3-S4-H24 -80°; C1-C2-C5-S6 -168°; C2-C5-S6-C7 -164°; C1-C2-C10-C11 68°, 15.5
- 5: C1-C2-C3-S4 -53°; C2-C3-S4-H24 -95°; C1-C2-C5-S6 -29°; C2-C5-S6-C7 -60°; C1-C2-C10-C11 -52°, 16.5

C[C@@](CS)(CS(C)(=O)=O)[C@H]1CCO[C@@H]1S(N)(=O)=O:

- 1: C1-C2-C3-S4 59°; C2-C3-S4-H24 -69°; C1-C2-C5-S6 43°; C2-C5-S6-C7 169°; C1-C2-C10-C11 55°; hydrogen bond N16-H···O8 2.12 Å, 0.0
- 2: C1-C2-C3-S4 64°; C2-C3-S4-H24 90°; C1-C2-C5-S6 -180°; C2-C5-S6-C7 177°; C1-C2-C10-C11 -62°, 0.4
- 3: C1-C2-C3-S4 -43°; C2-C3-S4-H24 77°; C1-C2-C5-S6 -42°; C2-C5-S6-C7 -165°; C1-C2-C10-C11 -58°, 3.0
- 4: C1-C2-C3-S4 -42°; C2-C3-S4-H24 -100°; C1-C2-C5-S6 178°; C2-C5-S6-C7 172°; C1-C2-C10-C11 -62°, 4.1
- 5: C1-C2-C3-S4 62°; C2-C3-S4-H24 -77°; C1-C2-C5-S6 26°; C2-C5-S6-C7 -80°; C1-C2-C10-C11 -62°, 11.7

CC[C@@](O)(NC(C)=O)OC:

- 1: C1-C2-C3-O4 58°; C2-C3-O4-H16 79°; C2-C3-N5-C6 -80°; C3-N5-C6-C7 173°; C2-C3-O9-C10 168°; hydrogen bond O4-H···O8 1.83 Å, 0.0
- 2: C1-C2-C3-O4 178°; C2-C3-O4-H16 78°; C2-C3-N5-C6 -78°; C3-N5-C6-C7 172°; C2-C3-O9-C10 168°; hydrogen bond O4-H···O8 1.85 Å, 0.6
- 3: C1-C2-C3-O4 175°; C2-C3-O4-H16 69°; C2-C3-N5-C6 -76°; C3-N5-C6-C7 -175°; C2-C3-O9-C10 63°; hydrogen bond O4-H···O8 1.97 Å, 3.6
- 4: C1-C2-C3-O4 -58°; C2-C3-O4-H16 163°; C2-C3-N5-C6 -163°; C3-N5-C6-C7 -167°; C2-C3-O9-C10 67°; hydrogen bond O4-H···O8 1.81 Å, 4.1
- 5: C1-C2-C3-O4 63°; C2-C3-O4-H16 173°; C2-C3-N5-C6 -162°; C3-N5-C6-C7 177°; C2-C3-O9-C10 -62°; hydrogen bond O4-H···O8 1.94 Å, 11.3

CC(C)c1ccc2cccc(N(C)C)c2c1:

- 1: C1-C2-C4-C5 64°; C10-C11-N12-C13 20°, 0.0
- 2: C1-C2-C4-C5 -127°; C10-C11-N12-C13 108°, 1.4

CC(=O)Oc1cc[nH]n1:

- 1: C1-C2-O4-C5 180°; C2-O4-C5-C6 2°, 0.0
- 2: C1-C2-O4-C5 5°; C2-O4-C5-C6 -114°, 13.5

CC(=O)/C=C/C#N:

- 1: C1-C2-C4-C5 180°, 0.0
- 2: C1-C2-C4-C5 0°, 1.8